# Geometry (calculated, isolated molecules, Å, at the energy minimum)

## C=C/C=C/S[C@H](C=C)C(=O)O, C8H10O2S

Rotational constants (GHz): 1.446, 0.496, 0.451

21
C=C/C=C/S[C@H](C=C)C(=O)O C8H10O2S
C -1.910 0.406 2.693
C 0.417 0.157 -0.946
H 3.080 0.086 -1.128
H -2.127 -3.693 -0.527
C 1.217 1.187 -1.261
H -1.436 0.787 3.585
C -1.196 -0.160 1.723
H 0.821 -0.822 -0.716
O -2.460 -2.805 -0.346
S -1.325 0.295 -1.009
H 4.542 1.952 -1.705
H -0.122 -0.260 1.807
C -1.441 -2.120 0.199
H -2.985 0.507 2.616
H -2.894 -0.589 0.489
C 2.661 1.062 -1.343
O -0.362 -2.607 0.420
H 0.785 2.159 -1.473
C 3.471 2.079 -1.661
C -1.810 -0.681 0.466
H 3.074 3.060 -1.883

## C#Cc1nc(C(=C)SC)cc(C)c1C, C12H13NS

Rotational constants (GHz): 0.972, 0.407, 0.311

27
C#Cc1nc(C(=C)SC)cc(C)c1C C12H13NS
H -0.649 -2.634 -3.039
H -2.383 2.436 0.152
H -2.394 -2.877 -2.815
C 0.208 -1.145 0.052
H -0.251 3.592 0.230
C -2.226 1.639 0.879
C 1.303 -3.349 0.059
N 1.393 -0.531 0.069
H -1.620 -1.415 -2.176
C -0.957 0.893 0.594
H 2.170 -2.890 0.511
H -2.192 2.107 1.864
C 1.418 0.779 0.349
H -3.083 0.971 0.846
H -1.919 -1.005 0.288
H 1.387 3.372 0.853
C 0.364 3.016 0.922
H 1.312 -4.407 -0.153
C 0.227 -2.604 -0.224
C -1.487 -2.478 -2.365
C 3.817 1.894 0.362
C 2.724 1.383 0.354
C -0.983 -0.463 0.304
C 0.279 1.551 0.618
H 4.785 2.330 0.363
S -1.238 -3.388 -0.825
H -0.005 3.223 1.928

## N[C@H]1COCC[C@H]2[C@H]1C[C@H]1NC[C@@H]([N+](=O)[O-])[C@H]21, C11H19N3O3

Rotational constants (GHz): 0.804, 0.337, 0.265

36
N[C@H]1COCC[C@H]2[C@H]1C[C@H]1NC[C@@H]([N+](=O)[O-])[C@H]21 C11H19N3O3
C 0.438 0.053 1.244
H 1.398 0.552 1.411
C -2.434 1.846 -1.686
N -2.287 2.189 -0.261
H -1.721 3.028 -0.190
H 2.506 -1.482 2.417
H 0.353 -0.805 3.195
H -1.305 0.787 2.388
H -1.558 -0.051 -2.459
C -1.500 1.065 0.233
H -0.295 -1.213 -0.357
H -2.483 2.739 -2.302
H 1.486 -1.120 -1.894
H -3.354 1.279 -1.817
H -0.733 -2.548 1.158
C 0.382 -1.169 2.163
N -0.859 -1.909 1.933
H -1.072 -2.483 2.739
C -0.422 0.852 -0.815
H 3.272 -2.078 -0.717
C -0.711 1.077 1.525
C 0.344 -0.333 -0.267
H 2.206 0.297 -1.154
C 2.593 -1.513 -0.080
C 1.636 -2.029 2.035
C 1.677 -0.636 -0.935
C -1.233 0.919 -2.095
H -2.155 0.186 0.237
H 3.203 -0.889 0.580
H 1.513 -2.933 2.633
H 0.221 1.741 -0.794
O -0.212 0.802 -4.186
H -0.297 2.071 1.704
O 1.892 -2.464 0.711
N -0.438 1.509 -3.214
O -0.052 2.662 -3.082

## N[C@H]1COCC[C@H]2[C@H]1C[C@@H]1NC[C@H]([N+](=O)[O-])[C@@H]21, C11H19N3O3

Rotational constants (GHz): 0.769, 0.326, 0.276

36
N[C@H]1COCC[C@H]2[C@H]1C[C@@H]1NC[C@H]([N+](=O)[O-])[C@@H]21 C11H19N3O3
H -0.213 -1.320 1.325
C 0.378 -0.434 1.068
C -0.413 0.385 0.046
N 2.288 -1.798 1.283
H -0.479 -0.515 -3.328
H 2.255 -0.132 0.073
H 3.155 -0.336 2.512
C 0.953 -1.445 -0.977
C -0.971 -0.352 -2.361
N 0.080 -0.109 3.514
H -2.634 0.847 -1.730
O -0.267 -1.238 3.826
C 1.022 0.030 2.359
C -0.238 1.897 0.094
H 0.803 2.157 -0.119
H -0.901 3.661 -0.952
H -2.716 -1.405 -2.583
C 2.249 -0.940 2.484
H 1.724 -2.622 1.463
H -0.473 2.281 1.091
H -2.193 2.527 -0.544
H 2.198 -1.538 3.389
H -1.450 -2.341 -2.210
H -2.251 1.008 -3.449
H -1.474 0.150 0.150
O -0.299 0.918 4.058
O -1.084 2.116 -2.227
C -1.157 2.605 -0.894
H 0.811 0.548 -1.713
N -1.880 -1.447 -2.013
C -1.814 0.927 -2.452
H 1.661 -1.690 -1.767
C 1.586 -0.968 0.313
C 0.113 -0.189 -1.310
H 0.319 -2.313 -0.780
H 1.311 1.076 2.359

## CS(=O)(=O)C/C(F)=N/O, C3H6FNO3S

Rotational constants (GHz): 2.836, 0.866, 0.797

15
CS(=O)(=O)C/C(F)=N/O C3H6FNO3S
O 2.435 1.541 -1.181
H 2.510 2.480 -0.997
O -1.870 -1.741 1.200
O -1.070 -1.617 -1.153
H -1.830 1.031 1.015
H 0.444 -0.236 1.688
C -1.795 0.580 0.028
H -1.174 1.155 -0.652
H -2.799 0.465 -0.374
C 0.510 -0.815 0.771
N 1.590 1.109 -0.166
F 1.949 -0.927 -1.121
H 0.864 -1.821 0.990
C 1.396 -0.144 -0.211
S -1.160 -1.060 0.161

## CS(=O)(=O)C/C(F)=N\O, C3H6FNO3S

Rotational constants (GHz): 2.205, 1.087, 0.884

15
CS(=O)(=O)C/C(F)=N\O C3H6FNO3S
O 0.409 -2.162 -0.176
O 1.049 2.282 0.824
H 0.444 -3.028 -0.589
S 0.097 1.474 0.124
N -0.972 -1.966 -0.031
H 0.205 0.069 -1.764
C 0.887 0.764 -1.283
H 1.800 0.270 -0.968
O -1.159 2.018 -0.289
C -0.238 0.068 1.189
H 0.710 -0.417 1.406
H 1.105 1.604 -1.939
F -2.481 -0.601 0.797
H -0.651 0.519 2.090
C -1.204 -0.895 0.607